# Calculated bonds broken and formed (isolated molecules, 298.15 K, bond dissociation enthalpies in kJ/mol, machine-learned potential, ±3 kJ/mol)

COCOC(=O)c1cccc(C)c1 + N -> Cc1cccc(N)c1 + COCOC=O: ΔH 54 kJ/mol
  broken: C-C in COCOC(=O)c1cccc(C)c1 446, N-H in N 449
  formed: C-N in Cc1cccc(N)c1 434, C-H in COCOC=O 407

COCOC(=O)c1cccc(C=O)c1 + CCl -> C + COCOC(=O)c1cc(Cl)cc(C=O)c1: ΔH -18 kJ/mol
  broken: H-C in COCOC(=O)c1cccc(C=O)c1 473, C-Cl in CCl 350
  formed: H-C in C 438, C-Cl in COCOC(=O)c1cc(Cl)cc(C=O)c1 403

COCOC(=O)c1cccc(CO)c1 + N -> NCO + COCOC(=O)c1ccccc1: ΔH 22 kJ/mol
  broken: C-C in COCOC(=O)c1cccc(CO)c1 415, N-H in N 449
  formed: C-N in NCO 369, C-H in COCOC(=O)c1ccccc1 473